# Calculated conformers (gas phase, atoms numbered as in the SMILES, hydrogens last, ±0.4 kJ/mol)

## C[C@@H]1CC[C@@H](O)[C@H](SCc2nnn(C(N)=O)n2)C1

{"conformer": "1", "shape": "C4-C5-O6-H28 163°; C5-C7-S8-C9 135°; C7-S8-C9-C10 -63°; S8-C9-C10-N11 167°; N12-N13-C14-N15 -157°; C1 on C2 equatorial; O6 on C5 equatorial; S8 on C7 equatorial; hydrogen bond N15-H···O6 2.05 Å", "delta_e_kj_per_mol": 0.0}
{"conformer": "2", "shape": "C4-C5-O6-H28 -174°; C5-C7-S8-C9 112°; C7-S8-C9-C10 -62°; S8-C9-C10-N11 -74°; N12-N13-C14-N15 178°; C1 on C2 equatorial; O6 on C5 equatorial; S8 on C7 equatorial", "delta_e_kj_per_mol": 5.9}
{"conformer": "3", "shape": "C4-C5-O6-H28 175°; C5-C7-S8-C9 -79°; C7-S8-C9-C10 63°; S8-C9-C10-N11 -119°; N12-N13-C14-N15 0°; C1 on C2 equatorial; O6 on C5 equatorial; S8 on C7 equatorial", "delta_e_kj_per_mol": 6.9}
{"conformer": "4", "shape": "C4-C5-O6-H28 160°; C5-C7-S8-C9 -60°; C7-S8-C9-C10 81°; S8-C9-C10-N11 59°; N12-N13-C14-N15 1°; C1 on C2 equatorial; O6 on C5 equatorial; S8 on C7 equatorial", "delta_e_kj_per_mol": 7.1}
{"conformer": "5", "shape": "C4-C5-O6-H28 157°; C5-C7-S8-C9 -50°; C7-S8-C9-C10 -65°; S8-C9-C10-N11 111°; N12-N13-C14-N15 -180°; C1 on C2 equatorial; O6 on C5 equatorial; S8 on C7 equatorial", "delta_e_kj_per_mol": 9.9}

## C[C@@H]1CC[C@H](O)[C@@H](SCc2nnn(C(N)=O)n2)C1

{"conformer": "1", "shape": "C4-C5-O6-H28 177°; C5-C7-S8-C9 -113°; C7-S8-C9-C10 59°; S8-C9-C10-N11 77°; N12-N13-C14-N15 3°; C1 on C2 axial; O6 on C5 equatorial; S8 on C7 equatorial", "delta_e_kj_per_mol": 0.0}
{"conformer": "2", "shape": "C4-C5-O6-H28 -72°; C5-C7-S8-C9 -67°; C7-S8-C9-C10 -56°; S8-C9-C10-N11 84°; N12-N13-C14-N15 -2°; C1 on C2 axial; O6 on C5 equatorial; S8 on C7 equatorial; hydrogen bond O6-H···N11 2.15 Å", "delta_e_kj_per_mol": 4.5}
{"conformer": "3", "shape": "C4-C5-O6-H28 -173°; C5-C7-S8-C9 -135°; C7-S8-C9-C10 -59°; S8-C9-C10-N11 96°; N12-N13-C14-N15 179°; C1 on C2 axial; O6 on C5 equatorial; S8 on C7 equatorial", "delta_e_kj_per_mol": 6.9}
{"conformer": "4", "shape": "C4-C5-O6-H28 -176°; C5-C7-S8-C9 71°; C7-S8-C9-C10 -67°; S8-C9-C10-N11 131°; N12-N13-C14-N15 -1°; C1 on C2 axial; O6 on C5 equatorial; S8 on C7 equatorial", "delta_e_kj_per_mol": 8.3}